Bond dissociation enthalpy by substituent (computed, isolated molecules, 298.15 K, ±2 kJ/mol):

| substituent | molecule | product | bond dissociation enthalpy (kJ/mol) |
| --- | --- | --- | --- |
| methylthio | C=CC(OC(=O)CP(C)C)SC | C=CC(O[C]=O)SC + [CH2]P(C)C | 374 |
| tert-butyl | C=CC(OC(=O)CP(C)C)C(C)(C)C | C=CC(O[C]=O)C(C)(C)C + [CH2]P(C)C | 374 |
| H | C=CCOC(=O)CP(C)C | C=CCO[C]=O + [CH2]P(C)C | 376 |
| mercapto | C=CC(S)OC(=O)CP(C)C | C=CC(S)O[C]=O + [CH2]P(C)C | 376 |
| phenyl | C=CC(OC(=O)CP(C)C)c1ccccc1 | C=CC(O[C]=O)c1ccccc1 + [CH2]P(C)C | 380 |
| cyanomethyl | C=CC(CC#N)OC(=O)CP(C)C | C=CC(CC#N)O[C]=O + [CH2]P(C)C | 383 |
| carboxy | C=CC(OC(=O)CP(C)C)C(=O)O | C=CC(O[C]=O)C(=O)O + [CH2]P(C)C | 389 |

| substituent | molecule | product | bond dissociation enthalpy (kJ/mol) |
| --- | --- | --- | --- |
| acetoxy | CC(=O)OCC(C)CN(C)C | CC(=O)OCC(C)[CH]N(C)C + [H] | 382 |
| chloro | CC(CCl)CN(C)C | CC([CH]N(C)C)CCl + [H] | 384 |
| isopropyl | CC(C)CC(C)CN(C)C | CC(C)CC(C)[CH]N(C)C + [H] | 385 |
| fluoro | CC(CF)CN(C)C | CC([CH]N(C)C)CF + [H] | 385 |
| methylthio | CSCC(C)CN(C)C | CSCC(C)[CH]N(C)C + [H] | 385 |
| methoxy | COCC(C)CN(C)C | COCC(C)[CH]N(C)C + [H] | 385 |
| methyl | CCC(C)CN(C)C | CCC(C)[CH]N(C)C + [H] | 385 |
| aminomethyl | CC(CCN)CN(C)C | CC([CH]N(C)C)CCN + [H] | 386 |
| ethynyl | C#CCC(C)CN(C)C | C#CCC(C)[CH]N(C)C + [H] | 386 |
| vinyl | C=CCC(C)CN(C)C | C=CCC(C)[CH]N(C)C + [H] | 386 |
| cyclopropyl | CC(CC1CC1)CN(C)C | CC([CH]N(C)C)CC1CC1 + [H] | 386 |
| H | CC(C)CN(C)C | CC(C)[CH]N(C)C + [H] | 387 |
| ethyl | CCCC(C)CN(C)C | CCCC(C)[CH]N(C)C + [H] | 387 |
| cyano | CC(CC#N)CN(C)C | CC([CH]N(C)C)CC#N + [H] | 387 |
| tert-butyl | CC(CN(C)C)CC(C)(C)C | CC([CH]N(C)C)CC(C)(C)C + [H] | 389 |
| bromo | CC(CBr)CN(C)C | CC([CH]N(C)C)CBr + [H] | 389 |
| methoxycarbonyl | COC(=O)CC(C)CN(C)C | COC(=O)CC(C)[CH]N(C)C + [H] | 390 |
| acetyl | CC(=O)CC(C)CN(C)C | CC(=O)CC(C)[CH]N(C)C + [H] | 391 |
| hydroxymethyl | CC(CCO)CN(C)C | CC([CH]N(C)C)CCO + [H] | 392 |
| acetamido | CC(=O)NCC(C)CN(C)C | CC(=O)NCC(C)[CH]N(C)C + [H] | 393 |

| substituent | molecule | product | bond dissociation enthalpy (kJ/mol) |
| --- | --- | --- | --- |
| methylthio | CSc1cocc1C#N | CSc1co[c]c1C#N + [H] | 504 |
| tert-butyl | CC(C)(C)c1cocc1C#N | CC(C)(C)c1co[c]c1C#N + [H] | 505 |
| amino | N#Cc1cocc1N | N#Cc1[c]occ1N + [H] | 505 |
| isopropyl | CC(C)c1cocc1C#N | CC(C)c1co[c]c1C#N + [H] | 505 |
| methoxy | COc1cocc1C#N | COc1co[c]c1C#N + [H] | 505 |
| ethyl | CCc1cocc1C#N | CCc1co[c]c1C#N + [H] | 505 |
| methyl | Cc1cocc1C#N | Cc1co[c]c1C#N + [H] | 506 |
| acetamido | CC(=O)Nc1cocc1C#N | CC(=O)Nc1co[c]c1C#N + [H] | 506 |
| phenyl | N#Cc1cocc1-c1ccccc1 | N#Cc1[c]occ1-c1ccccc1 + [H] | 506 |
| acetoxy | CC(=O)Oc1cocc1C#N | CC(=O)Oc1co[c]c1C#N + [H] | 507 |
| vinyl | C=Cc1cocc1C#N | C=Cc1co[c]c1C#N + [H] | 507 |
| fluoro | N#Cc1cocc1F | N#Cc1[c]occ1F + [H] | 507 |
| bromo | N#Cc1cocc1Br | N#Cc1[c]occ1Br + [H] | 507 |
| carbamoyl | N#Cc1cocc1C(N)=O | N#Cc1[c]occ1C(N)=O + [H] | 508 |
| H | N#Cc1ccoc1 | N#Cc1[c]occ1 + [H] | 508 |
| acetyl | CC(=O)c1cocc1C#N | CC(=O)c1co[c]c1C#N + [H] | 508 |
| formyl | N#Cc1cocc1C=O | N#Cc1[c]occ1C=O + [H] | 509 |
| methylsulfonyl | CS(=O)(=O)c1cocc1C#N | CS(=O)(=O)c1co[c]c1C#N + [H] | 510 |
| nitro | N#Cc1cocc1[N+](=O)[O-] | N#Cc1[c]occ1[N+](=O)[O-] + [H] | 512 |
| cyano | N#Cc1cocc1C#N | N#Cc1[c]occ1C#N + [H] | 512 |